# Isomers, computed (isolated molecules, 298.15 K)

## C7H10N2O2 (±0.9 kJ/mol)

isomer,relative enthalpy (kJ/mol)
CO/C(C[C@@H]1CO1)=N\CC#N,17
CO/C(C[C@@H]1CO1)=N/CC#N,0

## C14H14N4O2S (±4 kJ/mol)

isomer,relative enthalpy (kJ/mol)
C=Cc1nncc2c(SC[C@@H]3N[C@H]3C(=O)OC)ccnc12,144
CC(C)(C)c1cc(Cc2nnsn2)ccc1C(=O)OC#N,55
CS(=O)(=O)c1nncn1CCc1cccc2cnccc12,0